# Bond lengths and angles (computed, gas phase, atoms numbered as in the SMILES, hydrogens last)

## C[C@]1(C(N)=O)CNC[C@@](NN)(Sc2cnon2)C1

bond	length (Å)
C1-C2	1.527
C2-C3	1.534
C3-N4	1.358
C3=O5	1.219
C2-C6	1.546
C6-N7	1.453
N7-C8	1.451
C8-C9	1.534
C9-N10	1.434
N10-N11	1.423
C9-S12	1.887
S12-C13	1.737
C13:C14	1.430
C14:N15	1.297
N15:O16	1.363
O16:N17	1.382
C9-C18	1.528
C18-C2	1.542
N17:C13	1.307

angle	value (degrees)
C1-C2-C3	113.2
C1-C2-C6	110.5
C1-C2-C18	112.0
C3-C2-C6	106.0
C3-C2-C18	106.0
C6-C2-C18	108.9
C2-C3-N4	117.6
C2-C3-O5	121.0
N4-C3-O5	121.3
C2-C6-N7	114.4
C6-N7-C8	111.4
N7-C8-C9	112.5
C8-C9-N10	108.2
C8-C9-S12	109.2

## C[C@]1(C(N)=O)Cc2cccnc2[C@H]1O

bond	length (Å)
C1-C2	1.525
C2-C3	1.544
C3-N4	1.351
C3=O5	1.219
C2-C6	1.550
C6-C7	1.505
C7:C8	1.382
C8:C9	1.397
C9:C10	1.390
C10:N11	1.344
N11:C12	1.322
C12-C13	1.500
C13-O14	1.413
C13-C2	1.550
C12:C7	1.391

angle	value (degrees)
C1-C2-C3	107.6
C1-C2-C6	113.1
C1-C2-C13	112.7
C3-C2-C6	107.1
C3-C2-C13	115.3
C6-C2-C13	101.0
C2-C3-N4	116.3
C2-C3-O5	120.9
N4-C3-O5	122.6
C2-C6-C7	102.7
C6-C7-C8	133.4
C6-C7-C12	108.9
C8-C7-C12	117.7
C7-C8-C9	117.2